## Conformers (computed, gas phase, atoms numbered as in the SMILES, hydrogens last, ±0.4 kJ/mol)

### O[C@]12CCCC[C@H]1[C@@H](C(F)F)C[C@H]2Cl

conformer: shape | ΔE (kJ/mol)
1: H15-O1-C2-C3 -52°; C7-C8-C9-F10 -60°; O1 on C2 equatorial; C13 on C2 axial; C8 on C7 equatorial | 0.00
2: H15-O1-C2-C3 -52°; C7-C8-C9-F10 72°; O1 on C2 equatorial; C13 on C2 axial; C8 on C7 equatorial | 3.98
3: H15-O1-C2-C3 -55°; C7-C8-C9-F10 -54° | 11.97
4: H15-O1-C2-C3 -178°; C7-C8-C9-F10 -169°; O1 on C2 equatorial; C13 on C2 axial; C8 on C7 equatorial | 12.85
5: H15-O1-C2-C3 156°; C7-C8-C9-F10 175° | 16.22

### O[C@]12CNCCCC[C@]1(CNc1ccccn1)NCS2

1: H21-O1-C2-C3 28°; C8-C9-C10-N11 -61°; C9-C10-N11-C12 177°; C10-N11-C12-C13 165°; hydrogen bond O1-H···N4 2.00 Å | 0.00
2: H21-O1-C2-C3 27°; C8-C9-C10-N11 -58°; C9-C10-N11-C12 -100°; C10-N11-C12-C13 -33°; hydrogen bond O1-H···N4 2.00 Å | 18.24
3: H21-O1-C2-C3 -94°; C8-C9-C10-N11 -57°; C9-C10-N11-C12 -100°; C10-N11-C12-C13 164° | 20.07
4: H21-O1-C2-C3 -173°; C8-C9-C10-N11 -58°; C9-C10-N11-C12 -129°; C10-N11-C12-C13 -163° | 21.55

### O[C@]12CNCCCC[C@@]1(CNc1ccccn1)NCS2

1: H21-O1-C2-C3 -175°; C8-C9-C10-N11 159°; C9-C10-N11-C12 -112°; C10-N11-C12-C13 32° | 0.00
2: H21-O1-C2-C3 -85°; C8-C9-C10-N11 56°; C9-C10-N11-C12 -128°; C10-N11-C12-C13 173° | 1.27
3: H21-O1-C2-C3 -87°; C8-C9-C10-N11 55°; C9-C10-N11-C12 -135°; C10-N11-C12-C13 -10° | 3.55
4: H21-O1-C2-C3 -90°; C8-C9-C10-N11 49°; C9-C10-N11-C12 180°; C10-N11-C12-C13 19° | 7.59